# Calculated electron affinities of radicals (isolated molecules, 298.15 K, ±3 kJ/mol)

| radical | anion | electron affinity (kJ/mol) |
| --- | --- | --- |
| [O]C(c1ccc2[nH]nnc2c1)C1CCc2[nH]nnc2C1 | [O-]C(c1ccc2[nH]nnc2c1)C1CCc2[nH]nnc2C1 | 268.0 |
| OC(c1ccc2c(c1)N=N[N]2)C1CCc2[nH]nnc2C1 | OC(c1ccc2[n-]nnc2c1)C1CCc2[nH]nnc2C1 | 371.7 |
| OC(c1ccc2[nH]nnc2c1)C1CCC2=C(C1)N=N[N]2 | OC(c1ccc2[nH]nnc2c1)C1CCc2[n-]nnc2C1 | 328.4 |
| N#Cc1ccc(CC(F)C[NH])cc1 | N#Cc1ccc(CC(F)C[NH-])cc1 | 156.6 |
| CN(C)C[N]S(=O)(=O)C[N+](=O)[O-] | CN(C)C[N-]S(=O)(=O)C[N+](=O)[O-] | 370.6 |